## Bond dissociation enthalpies (calculated, gas phase, 298.15 K, machine-learned potential, ±0.02 eV)

### N#CCN=CCCl

bond: radicals formed | bond dissociation enthalpy (eV)
- C-C: [C]#N + [CH2]N=CCCl | 4.529
- C-H: N#CCN=[C]CCl + hydrogen atom ([H]) | 4.341
- C-C: [CH]=NCC#N + [CH2]Cl | 3.834
- C-H: N#CCN=C[CH]Cl + hydrogen atom ([H]) | 3.779
- C-H: N#C[CH]N=CCCl + hydrogen atom ([H]) | 3.591
- C-Cl: [CH2]C=NCC#N + chlorine atom ([Cl]) | 3.112
- C-N: [CH2]C#N + [N]=CCCl | 2.855

### Sc1cnc(Cl)cn1

- C-H: Sc1cnc(Cl)[c]n1 + hydrogen atom ([H]) | 4.735
- C-H: Sc1[c]nc(Cl)cn1 + hydrogen atom ([H]) | 4.693
- C-Cl: Sc1cn[c]cn1 + chlorine atom ([Cl]) | 4.026
- C-S: sulfanyl radical ([SH]) + Clc1cn[c]cn1 | 3.705
- S-H: [S]c1cnc(Cl)cn1 + hydrogen atom ([H]) | 3.691

### CC(=O)c1cnccc1C(C)(C)C

- C-H: CC(=O)c1cnc[c]c1C(C)(C)C + hydrogen atom ([H]) | 4.819
- C-H: CC(=O)c1cn[c]cc1C(C)(C)C + hydrogen atom ([H]) | 4.668
- C-H: CC(=O)c1[c]nccc1C(C)(C)C + hydrogen atom ([H]) | 4.608
- C-H: [CH2]C(C)(C)c1ccncc1C(C)=O + hydrogen atom ([H]) | 4.424
- C-H: [CH2]C(=O)c1cnccc1C(C)(C)C + hydrogen atom ([H]) | 4.151
- C-C: CC(=O)c1[c]ccnc1 + tert-butyl radical (C[C](C)C) | 3.984
- C-C: acetyl radical (C[C]=O) + CC(C)(C)c1[c]cncc1 | 3.908
- C-C: methyl radical ([CH3]) + CC(C)(C)c1ccncc1[C]=O | 3.495
- C-C: C[C](C)c1ccncc1C(C)=O + methyl radical ([CH3]) | 3.228

### CS(=O)(=O)c1csc(CO)n1

- C-H: CS(=O)(=O)c1[c]sc(CO)n1 + hydrogen atom ([H]) | 5.250
- O-H: CS(=O)(=O)c1csc(C[O])n1 + hydrogen atom ([H]) | 4.586
- C-H: [CH2]S(=O)(=O)c1csc(CO)n1 + hydrogen atom ([H]) | 4.543
- C-C: CS(=O)(=O)c1cs[c]n1 + [CH2]O | 4.387
- C-S: C[S](=O)=O + OCc1n[c]cs1 | 3.590
- C-O: [CH2]c1nc(S(C)(=O)=O)cs1 + hydroxyl radical ([OH]) | 3.508
- C-H: CS(=O)(=O)c1csc([CH]O)n1 + hydrogen atom ([H]) | 3.436
- C-S: methyl radical ([CH3]) + O=[S](=O)c1csc(CO)n1 | 3.196